Conformers, computed (isolated molecules, atoms numbered as in the SMILES, hydrogens last, machine-learned potential, ±0.004 eV)

CS(=O)(=O)[C@@H](C=O)/C=C\C=O:

conformer: shape | relative energy (eV)
1: C1-S2-C5-C6 170°; S2-C5-C6-O7 129°; S2-C5-C8-C9 105°; C8-C9-C10-O11 -15° | 0.000
2: C1-S2-C5-C6 -72°; S2-C5-C6-O7 100°; S2-C5-C8-C9 82°; C8-C9-C10-O11 180° | 0.034
3: C1-S2-C5-C6 -61°; S2-C5-C6-O7 88°; S2-C5-C8-C9 177°; C8-C9-C10-O11 2° | 0.054
4: C1-S2-C5-C6 67°; S2-C5-C6-O7 -69°; S2-C5-C8-C9 176°; C8-C9-C10-O11 7° | 0.055
5: C1-S2-C5-C6 99°; S2-C5-C6-O7 125°; S2-C5-C8-C9 82°; C8-C9-C10-O11 -2° | 0.091

CS(=O)(=O)[C@@H](C=O)/C=C/CN:

1: C1-S2-C5-C6 -72°; S2-C5-C6-O7 101°; S2-C5-C8-C9 83°; C8-C9-C10-N11 -1°; C9-C10-N11-H21 61° | 0.000
2: C1-S2-C5-C6 66°; S2-C5-C6-O7 -95°; S2-C5-C8-C9 110°; C8-C9-C10-N11 5°; C9-C10-N11-H21 -173° | 0.006
3: C1-S2-C5-C6 -72°; S2-C5-C6-O7 98°; S2-C5-C8-C9 85°; C8-C9-C10-N11 117°; C9-C10-N11-H21 65° | 0.008
4: C1-S2-C5-C6 -72°; S2-C5-C6-O7 96°; S2-C5-C8-C9 86°; C8-C9-C10-N11 5°; C9-C10-N11-H21 -170° | 0.011
5: C1-S2-C5-C6 66°; S2-C5-C6-O7 -96°; S2-C5-C8-C9 115°; C8-C9-C10-N11 -125°; C9-C10-N11-H21 -172° | 0.028

CS(=O)(=O)[C@@H](C=O)/C=C/Cc1ccccc1:

1: C1-S2-C5-C6 -73°; S2-C5-C6-O7 99°; S2-C5-C8-C9 90°; C8-C9-C10-C11 7°; C9-C10-C11-C12 84° | 0.000
2: C1-S2-C5-C6 -70°; S2-C5-C6-O7 100°; S2-C5-C8-C9 85°; C8-C9-C10-C11 118°; C9-C10-C11-C12 160° | 0.005
3: C1-S2-C5-C6 -76°; S2-C5-C6-O7 104°; S2-C5-C8-C9 66°; C8-C9-C10-C11 105°; C9-C10-C11-C12 91° | 0.023
4: C1-S2-C5-C6 -72°; S2-C5-C6-O7 100°; S2-C5-C8-C9 84°; C8-C9-C10-C11 -118°; C9-C10-C11-C12 72° | 0.027

CS(=O)(=O)[C@@H](C=O)/C=C\Cc1ccccc1:

1: C1-S2-C5-C6 -72°; S2-C5-C6-O7 103°; S2-C5-C8-C9 83°; C8-C9-C10-C11 46°; C9-C10-C11-C12 56° | 0.000
2: C1-S2-C5-C6 -75°; S2-C5-C6-O7 98°; S2-C5-C8-C9 89°; C8-C9-C10-C11 -135°; C9-C10-C11-C12 87° | 0.000
3: C1-S2-C5-C6 -73°; S2-C5-C6-O7 100°; S2-C5-C8-C9 84°; C8-C9-C10-C11 126°; C9-C10-C11-C12 -66° | 0.030
4: C1-S2-C5-C6 -73°; S2-C5-C6-O7 101°; S2-C5-C8-C9 84°; C8-C9-C10-C11 125°; C9-C10-C11-C12 102° | 0.033